Geometry and vibrations, calculated (isolated molecules, Å, at the energy minimum):

CN(CF)[C@]1(NN)C[C@H]2S[C@@H](C(=O)Nc3ccc[nH]3)C[C@@H]2[C@H](Br)N1, C14H22BrFN6OS:

Harmonic vibrations (cm^-1): 18, 29, 36, 59, 65, 73, 86, 90, 108, 129, 136, 154, 166, 179, 192, 208, 224, 226, 266, 284, 306, 310, 329, 334, 370, 379, 381, 442, 458, 479, 499, 504, 517, 550, 573, 586, 601, 631, 642, 661, 672, 700, 706, 706, 722, 748, 768, 772, 788, 799, 860, 867, 882, 894, 899, 923, 946, 982, 985, 999, 1007, 1029, 1047, 1050, 1055, 1086, 1101, 1110, 1116, 1136, 1145, 1152, 1161, 1164, 1177, 1196, 1205, 1211, 1219, 1247, 1268, 1273, 1276, 1303, 1309, 1314, 1329, 1342, 1362, 1366, 1375, 1380, 1400, 1406, 1416, 1432, 1461, 1471, 1479, 1484, 1491, 1511, 1520, 1523, 1529, 1534, 1561, 1654, 1661, 1721, 3027, 3031, 3056, 3069, 3073, 3080, 3095, 3095, 3129, 3131, 3138, 3145, 3187, 3248, 3262, 3283, 3501, 3518, 3575, 3595, 3624, 3643
Zero-point energy: 237.5 kcal/mol
Entropy at 298.15 K (vibrations below 60 cm^-1 counted as 60): 681.4 J/(mol K)
Rotational constants (GHz): 0.386, 0.085, 0.079

46
CN(CF)[C@]1(NN)C[C@H]2S[C@@H](C(=O)Nc3ccc[nH]3)C[C@@H]2[C@H](Br)N1 C14H22BrFN6OS
H 0.7901 -1.2917 -0.9394
H -0.0158 -3.4357 1.9528
H 1.8534 4.1864 -1.5268
H 1.0001 -2.4615 0.3585
N -1.8721 -1.5317 -1.1383
H 0.1184 -2.8568 -2.2743
Br -3.6515 -0.6685 1.0459
C 0.2053 1.8852 1.5018
C -0.6216 -4.0685 1.3057
C -0.9412 -2.5090 -0.6002
H -2.5584 -1.9586 -1.7423
C -0.1620 -0.6857 0.8736
N 2.6249 4.5776 -1.0124
C 0.8835 2.8211 0.5169
C -1.0343 0.3132 0.1348
H 3.6533 5.7466 -2.4702
C -2.2470 -0.3804 -0.4481
H -1.7856 -4.7821 -2.2911
H -0.7301 -1.1323 1.6913
N -1.5384 -3.2691 0.5017
H -1.2108 -4.7265 1.9398
N -0.4961 -3.3969 -1.6778
H -2.8272 0.2691 -1.0934
C 3.9347 4.9843 0.7439
C -1.2092 1.5007 1.0620
H -1.3516 -3.7333 -3.4602
N -1.6290 -3.8029 -2.4905
C 2.8151 4.3171 0.3083
F -2.6734 -5.1689 -0.3133
O 0.5046 2.9495 -0.6404
C 0.2970 -1.7637 -0.0877
H -3.2537 -4.0903 1.2619
S 1.1808 0.3210 1.5747
H -1.7977 1.2137 1.9319
H 0.2059 2.3310 2.4960
H 2.2070 3.3054 1.9814
H -1.6923 2.3421 0.5674
H 0.0325 -4.6893 0.6902
C 4.4447 5.6834 -0.3858
H -3.4283 -3.2940 -0.3266
C 3.6203 5.4155 -1.4488
H 4.3365 4.9683 1.7421
H 5.3181 6.3105 -0.4089
H -0.4703 0.6621 -0.7366
C -2.7802 -3.8900 0.3038
N 1.9514 3.4837 1.0264

C=NC(=O)C[SiH3], C3H7NOSi:

Harmonic vibrations (cm^-1): 45, 86, 109, 153, 305, 382, 495, 532, 579, 675, 772, 817, 856, 902, 937, 964, 970, 1080, 1095, 1170, 1230, 1260, 1448, 1496, 1689, 1760, 2260, 2273, 2279, 3064, 3066, 3135, 3187
Zero-point energy: 58.7 kcal/mol
Entropy at 298.15 K (vibrations below 60 cm^-1 counted as 60): 365.2 J/(mol K)
Rotational constants (GHz): 6.160, 1.609, 1.427

13
C=NC(=O)C[SiH3] C3H7NOSi
O 1.3540 -1.2237 0.6076
H -0.2366 1.5579 0.2895
H -1.9817 -1.6089 2.4283
C 0.4223 -0.4610 0.5038
H -1.1582 0.2204 -2.2506
C 0.5024 0.8830 -0.1424
C -1.0065 -1.2902 2.0799
H 1.2063 -0.0728 -2.6243
H -0.1528 -1.3946 2.7494
N -0.8959 -0.8150 0.9073
H 0.2615 2.1428 -2.5544
H 1.5044 1.2830 0.0046
Si 0.1807 0.7790 -1.9986

CSc1ccnc(SC)c1, C7H9NS2:

Harmonic vibrations (cm^-1): 56, 65, 134, 143, 168, 199, 215, 248, 302, 361, 435, 441, 450, 574, 700, 739, 742, 751, 818, 824, 862, 976, 983, 984, 987, 990, 1001, 1115, 1134, 1178, 1275, 1308, 1357, 1358, 1396, 1464, 1478, 1480, 1491, 1498, 1575, 1618, 3049, 3062, 3141, 3152, 3160, 3167, 3177, 3202, 3210
Zero-point energy: 91.8 kcal/mol
Entropy at 298.15 K (vibrations below 60 cm^-1 counted as 60): 430.7 J/(mol K)
Rotational constants (GHz): 2.065, 0.561, 0.444

19
CSc1ccnc(SC)c1 C7H9NS2
C 0.0696 -0.7881 -1.9487
H 0.0322 1.0236 -3.0800
H -0.0158 -0.7900 1.4421
H -1.0083 3.6776 0.0615
H 0.1877 -4.3919 1.4115
H -0.8155 -2.9614 1.7055
C -0.1571 3.6032 0.7303
H -0.2407 4.3349 1.5304
C 0.1134 -3.3173 1.2667
S -0.1346 2.0009 1.5411
H 0.9663 -2.8356 1.7387
N -0.0352 1.4494 -1.0682
C -0.0026 -0.4493 0.4178
C 0.0597 -1.3262 -0.6515
S 0.1318 -3.0675 -0.5112
C -0.0494 0.9274 0.1507
H 0.1154 -1.4311 -2.8160
C 0.0229 0.5812 -2.0925
H 0.7601 3.7602 0.1720

C=CCBc1ccccc1, C9H11B:

Harmonic vibrations (cm^-1): 20, 46, 103, 135, 200, 278, 330, 405, 434, 450, 542, 624, 634, 648, 705, 752, 816, 869, 911, 920, 937, 960, 989, 1000, 1015, 1017, 1021, 1047, 1059, 1109, 1125, 1175, 1194, 1203, 1234, 1312, 1323, 1339, 1357, 1427, 1462, 1470, 1527, 1615, 1643, 1688, 2581, 2969, 3076, 3141, 3152, 3175, 3179, 3188, 3197, 3206, 3235
Zero-point energy: 108.9 kcal/mol
Entropy at 298.15 K (vibrations below 60 cm^-1 counted as 60): 407.4 J/(mol K)
Rotational constants (GHz): 3.787, 0.593, 0.542

21
C=CCBc1ccccc1 C9H11B
C -1.0691 -0.0390 1.7048
H -1.7930 1.7171 2.8246
H 0.4649 1.7295 1.2939
B 0.0882 0.6599 0.9093
H 0.8885 -2.7086 -2.3224
C 0.8112 0.0468 -0.3113
H 3.3402 0.8011 -2.4779
H -1.5262 -0.8765 1.1759
C -2.1213 0.9259 2.1594
H 2.7226 -1.4216 -3.3668
C 0.4769 -1.2099 -0.8426
C 2.5401 0.2381 -2.0184
C 1.1582 -1.7379 -1.9306
H -0.5724 -0.4634 2.5908
C 1.8564 0.7558 -0.9255
H -3.7579 0.1248 1.1005
C 2.1912 -1.0123 -2.5189
H -4.1064 1.6314 2.1128
H -0.3257 -1.7812 -0.3961
C -3.3957 0.8934 1.7709
H 2.1293 1.7266 -0.5324

CC(C)/C=C\[C@H](C=O)CC#N, C9H13NO:

Harmonic vibrations (cm^-1): 27, 53, 71, 76, 127, 152, 179, 230, 238, 258, 316, 337, 366, 372, 395, 504, 563, 611, 692, 778, 809, 871, 890, 934, 954, 965, 978, 1009, 1031, 1066, 1119, 1136, 1170, 1200, 1222, 1275, 1289, 1305, 1338, 1348, 1372, 1402, 1410, 1420, 1443, 1472, 1495, 1497, 1510, 1519, 1705, 1777, 2298, 2948, 3030, 3032, 3050, 3063, 3076, 3104, 3109, 3115, 3124, 3125, 3130, 3148
Zero-point energy: 126.7 kcal/mol
Entropy at 298.15 K (vibrations below 60 cm^-1 counted as 60): 467.3 J/(mol K)
Rotational constants (GHz): 1.397, 0.731, 0.524

24
CC(C)/C=C\[C@H](C=O)CC#N C9H13NO
C 1.5015 0.0987 -0.1219
C 0.3638 0.8679 -0.7206
H 3.0781 0.4335 1.3223
H -1.6329 1.2606 -1.1703
H 0.6520 1.7949 -1.2092
H 2.8498 0.4901 -1.7695
C -1.5680 -0.6429 -0.0741
H -3.1403 0.4651 0.9170
C -2.3875 -0.2809 1.1690
H 3.2946 -0.9120 -0.7970
O -3.6320 -1.5015 -0.9640
H 1.9471 -1.0159 -1.9376
C 2.4529 -0.3670 -1.2233
C -1.5190 0.2474 2.2187
H -1.9209 -1.6549 -2.0111
C -2.4459 -1.3281 -1.0970
N -0.7967 0.6500 3.0269
C -0.9373 0.5667 -0.7090
C 2.2344 0.9740 0.8940
H -2.9169 -1.1548 1.5452
H 1.5710 1.2755 1.7023
H 1.1196 -0.7791 0.4020
H 2.6221 1.8721 0.4097
H -0.7894 -1.3594 0.1975

C[S@](=O)/C=C/[C@H](O)c1ccc(C#N)cc1, C11H11NO2S:

Harmonic vibrations (cm^-1): 16, 33, 37, 92, 116, 132, 150, 190, 225, 232, 246, 276, 297, 324, 349, 389, 406, 479, 495, 516, 548, 575, 626, 658, 694, 731, 748, 784, 811, 852, 856, 877, 952, 968, 977, 978, 994, 994, 1040, 1116, 1122, 1134, 1177, 1196, 1217, 1225, 1253, 1298, 1309, 1328, 1330, 1370, 1407, 1444, 1454, 1472, 1545, 1616, 1660, 1684, 2282, 3002, 3044, 3152, 3160, 3166, 3182, 3196, 3200, 3210, 3212, 3840
Zero-point energy: 123.9 kcal/mol
Entropy at 298.15 K (vibrations below 60 cm^-1 counted as 60): 514.4 J/(mol K)
Rotational constants (GHz): 1.246, 0.212, 0.199

26
C[S@](=O)/C=C/[C@H](O)c1ccc(C#N)cc1 C11H11NO2S
H 0.6624 -2.5331 -1.0923
H 2.5701 -0.7178 0.9427
C 1.2288 0.0574 -0.2266
C -0.0650 -2.8907 -3.9295
C -0.2365 0.0473 1.8211
N -2.1720 3.3067 4.8080
C 0.5271 2.1672 0.9710
H 1.8892 0.7784 -0.7220
H -1.4919 0.1344 3.5615
C -1.5997 2.7640 3.9600
H -0.2616 -1.0310 1.7486
H -0.6861 -3.2364 -4.7519
O 1.9784 -1.0416 0.2604
C 0.2505 -0.4486 -1.2406
H -0.3766 0.2859 -1.7343
S -1.1727 -2.1808 -2.7027
O -1.7071 -0.9269 -3.2802
H -0.1411 3.9062 2.0476
H 1.0956 2.7373 0.2481
C 0.0976 -1.7316 -1.5491
C -0.8890 2.0903 2.9118
C -0.1641 2.8287 1.9780
H 0.4739 -3.7269 -3.4869
H 0.6182 -2.1124 -4.2619
C -0.9239 0.6949 2.8337
C 0.4957 0.7791 0.8854